**Conformers (calculated, gas phase, atoms numbered as in the SMILES, hydrogens last, machine-learned potential, ±0.4 kJ/mol)**

**CS[C@@]12[C@H](CC[C@@H]1OCc1cccc(/C=N/O)c1)NCC[C@@H]2C#N**

{"conformer": "1", "shape": "C1-S2-C3-C4 -152°; C6-C7-O8-C9 80°; C7-O8-C9-C10 63°; O8-C9-C10-C11 50°; C13-C14-C15-N16 -178°; S2 on C3 axial; C7 on C3 equatorial; C5 on C4 equatorial; C23 on C22 equatorial", "relative_energy_kj_per_mol": 0.00}
{"conformer": "2", "shape": "C1-S2-C3-C4 -150°; C6-C7-O8-C9 146°; C7-O8-C9-C10 -59°; O8-C9-C10-C11 126°; C13-C14-C15-N16 -1°; S2 on C3 axial; C7 on C3 equatorial; C5 on C4 equatorial; C23 on C22 equatorial", "relative_energy_kj_per_mol": 2.16}
{"conformer": "3", "shape": "C1-S2-C3-C4 -152°; C6-C7-O8-C9 71°; C7-O8-C9-C10 -96°; O8-C9-C10-C11 152°; C13-C14-C15-N16 0°; S2 on C3 axial; C7 on C3 equatorial; C5 on C4 equatorial; C23 on C22 equatorial", "relative_energy_kj_per_mol": 8.14}
{"conformer": "4", "shape": "C1-S2-C3-C4 -151°; C6-C7-O8-C9 68°; C7-O8-C9-C10 -99°; O8-C9-C10-C11 165°; C13-C14-C15-N16 -172°; S2 on C3 axial; C7 on C3 equatorial; C5 on C4 equatorial; C23 on C22 equatorial", "relative_energy_kj_per_mol": 8.24}
{"conformer": "5", "shape": "C1-S2-C3-C4 -151°; C6-C7-O8-C9 143°; C7-O8-C9-C10 153°; O8-C9-C10-C11 59°; C13-C14-C15-N16 -179°; S2 on C3 axial; C7 on C3 equatorial; C5 on C4 equatorial; C23 on C22 equatorial", "relative_energy_kj_per_mol": 9.71}

**OCc1cnnnc1**

{"conformer": "1", "shape": "H9-O1-C2-C3 -180°; O1-C2-C3-C4 -179°", "relative_energy_kj_per_mol": 0.00}
{"conformer": "2", "shape": "H9-O1-C2-C3 70°; O1-C2-C3-C4 29°", "relative_energy_kj_per_mol": 0.41}